# Bond lengths and angles, computed (gas phase, atoms numbered as in the SMILES, hydrogens last)

## FC(F)(F)O[C@@]12CCC[C@H]1CNCC2

bond: length (Å)
F1-C2: 1.340
C2-F3: 1.327
C2-F4: 1.343
C2-O5: 1.330
O5-C6: 1.471
C6-C7: 1.522
C7-C8: 1.547
C8-C9: 1.550
C9-C10: 1.525
C10-C11: 1.520
C11-N12: 1.463
N12-C13: 1.460
C13-C14: 1.535
C10-C6: 1.527
C14-C6: 1.517
C7-H15: 1.087
C7-H16: 1.091
C8-H17: 1.088
C8-H18: 1.087
C9-H19: 1.088
C9-H20: 1.090
C10-H21: 1.097
C11-H22: 1.090
C11-H23: 1.091
N12-H24: 1.013
C13-H25: 1.091
C13-H26: 1.089
C14-H27: 1.093
C14-H28: 1.089

angle: value (degrees)
F1-C2-F3: 107.9
F1-C2-F4: 106.3
F1-C2-O5: 113.9
F3-C2-F4: 107.0
F3-C2-O5: 108.4
F4-C2-O5: 113.0
C2-O5-C6: 121.1
O5-C6-C7: 111.5
O5-C6-C10: 103.7
O5-C6-C14: 108.6
C7-C6-C10: 101.9
C7-C6-C14: 119.7
C10-C6-C14: 110.2
C6-C7-C8: 104.6

## CC(C)(C)c1ccnc(NS(=O)(=O)[C@@H](O)c2ncsn2)c1Br

bond: length (Å)
C1-C2: 1.531
C2-C3: 1.534
C2-C4: 1.535
C2-C5: 1.533
C5:C6: 1.402
C6:C7: 1.381
C7:N8: 1.330
N8:C9: 1.326
C9-N10: 1.390
N10-S11: 1.644
S11=O12: 1.421
S11=O13: 1.428
S11-C14: 1.819
C14-O15: 1.386
C14-C16: 1.500
C16:N17: 1.364
N17:C18: 1.307
C18:S19: 1.705
S19:N20: 1.641
C9:C21: 1.408
C21-Br22: 1.899
C21:C5: 1.400
N20:C16: 1.314
C1-H23: 1.089
C1-H24: 1.090
C1-H25: 1.090
C3-H26: 1.091
C3-H27: 1.085
C3-H28: 1.090
C4-H29: 1.091
C4-H30: 1.090
C4-H31: 1.085
C6-H32: 1.076
C7-H33: 1.082
N10-H34: 1.008
C14-H35: 1.088
O15-H36: 0.965
C18-H37: 1.079

angle: value (degrees)
C1-C2-C3: 106.6
C1-C2-C4: 106.6
C1-C2-C5: 111.3
C3-C2-C4: 111.2
C3-C2-C5: 110.6
C4-C2-C5: 110.3
C2-C5-C6: 119.8
C2-C5-C21: 125.3
C6-C5-C21: 114.9
C5-C6-C7: 120.9
C6-C7-N8: 123.6
C7-N8-C9: 117.1
N8-C9-N10: 115.8
N8-C9-C21: 123.2

## CP(C)c1ccccc1NC(=O)[C@@H]1SCC[C@@H]1O

bond: length (Å)
C1-P2: 1.835
P2-C3: 1.834
P2-C4: 1.837
C4:C5: 1.396
C5:C6: 1.387
C6:C7: 1.390
C7:C8: 1.387
C8:C9: 1.398
C9-N10: 1.408
N10-C11: 1.350
C11=O12: 1.228
C11-C13: 1.528
C13-S14: 1.808
S14-C15: 1.839
C15-C16: 1.523
C16-C17: 1.525
C17-O18: 1.401
C9:C4: 1.408
C17-C13: 1.546
C1-H19: 1.090
C1-H20: 1.090
C1-H21: 1.089
C3-H22: 1.090
C3-H23: 1.089
C3-H24: 1.090
C5-H25: 1.082
C6-H26: 1.080
C7-H27: 1.081
C8-H28: 1.077
N10-H29: 1.015
C13-H30: 1.089
C15-H31: 1.087
C15-H32: 1.087
C16-H33: 1.088
C16-H34: 1.092
C17-H35: 1.093
O18-H36: 0.968

angle: value (degrees)
C1-P2-C3: 100.0
C1-P2-C4: 100.5
C3-P2-C4: 100.9
P2-C4-C5: 121.4
P2-C4-C9: 120.3
C5-C4-C9: 118.2
C4-C5-C6: 121.7
C5-C6-C7: 119.2
C6-C7-C8: 120.8
C7-C8-C9: 119.7
C8-C9-N10: 121.5
C8-C9-C4: 120.4
N10-C9-C4: 118.1
C9-N10-C11: 128.4

## C/C=C(\O)CCCl

bond: length (Å)
C1-C2: 1.496
C2=C3: 1.335
C3-O4: 1.371
C3-C5: 1.492
C5-C6: 1.518
C6-Cl7: 1.787
C1-H8: 1.090
C1-H9: 1.091
C1-H10: 1.091
C2-H11: 1.081
O4-H12: 0.959
C5-H13: 1.088
C5-H14: 1.094
C6-H15: 1.085
C6-H16: 1.085

angle: value (degrees)
C1-C2-C3: 126.1
C2-C3-O4: 125.0
C2-C3-C5: 124.5
O4-C3-C5: 110.6
C3-C5-C6: 113.0
C5-C6-Cl7: 111.4